Conformers (computed, isolated molecules, atoms numbered as in the SMILES, hydrogens last, machine-learned potential, ±0.1 kcal/mol)

C1CCC[C@]23SCS[C@@H]2CCC[C@@H]3CC1

| conformer | shape | relative energy (kcal/mol) |
| --- | --- | --- |
| 1 | C4 on C5 axial; S6 on C5 equatorial; S8 on C9 equatorial; C14 on C13 equatorial | 0.00 |
| 2 | C4 on C5 axial; S6 on C5 equatorial; S8 on C9 equatorial; C14 on C13 equatorial | 1.69 |
| 3 | differs in other angles | 4.92 |

C1CCC[C@H]2[C@H](CC1)C[C@H]1CCC[C@H]12

| conformer | shape | relative energy (kcal/mol) |
| --- | --- | --- |
| 1 | differs in other angles | 0.00 |
| 2 | differs in other angles | 0.81 |
| 3 | differs in other angles | 1.05 |
| 4 | differs in other angles | 1.84 |
| 5 | differs in other angles | 3.21 |

C1CCC[C@H]2[C@H](CC1)C[C@H]1CCC[C@@H]12

| conformer | shape | relative energy (kcal/mol) |
| --- | --- | --- |
| 1 | differs in other angles | 0.00 |
| 2 | differs in other angles | 0.79 |
| 3 | differs in other angles | 1.06 |
| 4 | differs in other angles | 1.63 |